## Tautomeric equilibria, calculated (gas phase, 298.15 K, from a machine-learned potential, ±0.02 eV)

| tautomer A | tautomer B | ΔH (A to B) (eV) | ΔG (A to B) (eV) |
| --- | --- | --- | --- |
| CC(=O)Nc1cnccc1C(N)=O | C=C(O)Nc1cnccc1C(=N)O | 1.641 | 1.681 |
| CC(=O)Nc1cnccc1C(N)=O | CC(=O)N=C1C=NC=CC1C(=N)O | 2.217 | 2.209 |
| CC(=O)Nc1cnccc1C(N)=O | C=C(O)N=C1C=NC=CC1C(=N)O | 2.952 | 2.985 |